Conformers, calculated (gas phase, atoms numbered as in the SMILES, hydrogens last, machine-learned potential, ±0.004 eV):

**Cc1n[nH]c(CN)c1C(=O)Oc1cnc2ccccc2n1**

conformer: shape | ΔE (eV)
- 1: N4-C5-C6-N7 14°; C5-C6-N7-H28 -157°; C5-C8-C9-O10 -1°; C8-C9-O11-C12 -179°; C9-O11-C12-C13 61° | 0.000
- 2: N4-C5-C6-N7 13°; C5-C6-N7-H28 87°; C5-C8-C9-O10 175°; C8-C9-O11-C12 177°; C9-O11-C12-C13 58° | 0.000
- 3: N4-C5-C6-N7 109°; C5-C6-N7-H28 68°; C5-C8-C9-O10 176°; C8-C9-O11-C12 174°; C9-O11-C12-C13 59° | 0.053
- 4: N4-C5-C6-N7 112°; C5-C6-N7-H28 -53°; C5-C8-C9-O10 4°; C8-C9-O11-C12 180°; C9-O11-C12-C13 -59°; hydrogen bond N7-H···O10 2.30 Å | 0.053

**Cc1n[nH]c(CSc2ccccc2)c1C=O**

- 1: N4-C5-C6-S7 46°; C5-C6-S7-C8 60°; C6-S7-C8-C9 26°; C5-C14-C15-O16 2° | 0.000
- 2: N4-C5-C6-S7 48°; C5-C6-S7-C8 59°; C6-S7-C8-C9 -153°; C5-C14-C15-O16 3° | 0.000
- 3: N4-C5-C6-S7 45°; C5-C6-S7-C8 61°; C6-S7-C8-C9 -158°; C5-C14-C15-O16 2° | 0.001
- 4: N4-C5-C6-S7 -83°; C5-C6-S7-C8 64°; C6-S7-C8-C9 68°; C5-C14-C15-O16 -1° | 0.032
- 5: N4-C5-C6-S7 81°; C5-C6-S7-C8 65°; C6-S7-C8-C9 86°; C5-C14-C15-O16 177° | 0.040

**Cc1n[nH]c(N(C)[C@@H](CO)C(=O)Nc2ccncc2)n1**

- 1: N4-C5-N6-C7 163°; C5-N6-C8-C9 80°; N6-C8-C9-O10 -165°; C8-C9-O10-H31 -65°; N6-C8-C11-O12 -149°; hydrogen bond O10-H···O12 2.09 Å | 0.000
- 2: N4-C5-N6-C7 -14°; C5-N6-C8-C9 -70°; N6-C8-C9-O10 -157°; C8-C9-O10-H31 -177°; N6-C8-C11-O12 14°; hydrogen bond N13-H···O10 1.95 Å | 0.007
- 3: N4-C5-N6-C7 0°; C5-N6-C8-C9 -46°; N6-C8-C9-O10 -160°; C8-C9-O10-H31 -43°; N6-C8-C11-O12 153°; hydrogen bond O10-H···O12 2.11 Å; hydrogen bond N13-H···N20 1.89 Å | 0.038
- 4: N4-C5-N6-C7 16°; C5-N6-C8-C9 85°; N6-C8-C9-O10 57°; C8-C9-O10-H31 -62°; N6-C8-C11-O12 83°; hydrogen bond N13-H···O10 1.91 Å | 0.071

**Cc1n[nH]c(OC[C@@H]2CCSCC[C@H](F)C2)n1**

- 1: N4-C5-O6-C7 -173°; C5-O6-C7-C8 75°; O6-C7-C8-C9 178° | 0.000
- 2: N4-C5-O6-C7 180°; C5-O6-C7-C8 179°; O6-C7-C8-C9 -55° | 0.024
- 3: N4-C5-O6-C7 177°; C5-O6-C7-C8 167°; O6-C7-C8-C9 -57° | 0.027
- 4: N4-C5-O6-C7 -176°; C5-O6-C7-C8 80°; O6-C7-C8-C9 -169° | 0.034
- 5: N4-C5-O6-C7 178°; C5-O6-C7-C8 -179°; O6-C7-C8-C9 -170° | 0.069

**Cc1n[nH]c2c1[C@@H](C#C[C@@H]1Cc3csnc3C1)CNC2**

conformer: shape; ΔE (eV)
- 1: differs in other angles; 0.000
- 2: differs in other angles; 0.026
- 3: differs in other angles; 0.043
- 4: differs in other angles; 0.064
- 5: differs in other angles; 0.086

**Cc1n[nH]c2c1[C@@H](C#C[C@H]1Cc3csnc3C1)CNC2**

- 1: differs in other angles; 0.000
- 2: differs in other angles; 0.003
- 3: differs in other angles; 0.014
- 4: differs in other angles; 0.014
- 5: differs in other angles; 0.024